Conformers of O=C(O)Cc1ccc(CCl)cc1 (calculated, isolated molecules, atoms numbered as in the SMILES, hydrogens last, ±0.4 kJ/mol):

conformer: shape | energy above the lowest (kJ/mol)
- 1: O1-C2-O3-H13 1°; O1-C2-C4-C5 -93°; C2-C4-C5-C6 83°; C7-C8-C9-Cl10 85° | 0.0
- 2: O1-C2-O3-H13 2°; O1-C2-C4-C5 -95°; C2-C4-C5-C6 79°; C7-C8-C9-Cl10 -89° | 0.2
- 3: O1-C2-O3-H13 -1°; O1-C2-C4-C5 -10°; C2-C4-C5-C6 -102°; C7-C8-C9-Cl10 -94° | 1.0
- 4: O1-C2-O3-H13 -1°; O1-C2-C4-C5 -46°; C2-C4-C5-C6 -111°; C7-C8-C9-Cl10 -85° | 1.5
- 5: O1-C2-O3-H13 0°; O1-C2-C4-C5 0°; C2-C4-C5-C6 89°; C7-C8-C9-Cl10 -90° | 2.3